Heats of reaction (computed, gas phase, 298.15 K, ±0.6 to 1.2 kcal/mol)

reaction: type, reaction enthalpy (kcal/mol), Gibbs energy of reaction (kcal/mol), log10 K
COC(=O)C(Cl)(Cc1cccc(NO)c1)C(Cl)c1ccccn1 + ClCl = COC(=O)C(Cl)(Cc1cccc(NO)c1)C(Cl)c1cc(Cl)ccn1 + Cl: chlorination of the aromatic ring, -27.9, -27.2, 19.9
C=C(C)CC(N)C#N + C = C=CCC(N)C#N + CC: exchange of groups with methane, 5.5, 4.3, -3.2
C=C(C)C(=O)C(=O)O + CN = C=C(C)C(=O)C(=O)NC + O: condensation of the acid with methylamine, -10.4, -10.1, 7.4
C#Cc1ncc[nH]1 + O[N+](=O)[O-] = C#Cc1ncc([N+](=O)[O-])[nH]1 + O: nitration of the aromatic ring with nitric acid, -26.9, -25.6, 18.8